Acidities (computed, isolated molecules, 298.15 K, ±0.5 kcal/mol)

O=Cc1cccc(C(=O)CF)c1

ion formed,atom,deprotonation enthalpy (kcal/mol)
O=Cc1cccc(C(=O)[CH-]F)c1,C,349.8

O=Cc1cccc(C(=O)CS)c1

ion formed,atom,deprotonation enthalpy (kcal/mol)
O=Cc1cccc(C(=O)C[S-])c1,S,335.3
O=Cc1cccc(C(=O)[CH-]S)c1,C,341.9